## Enthalpies of homolysis, computed (isolated molecules, 298.15 K, some bonds left out, ±2 kJ/mol)

### CN(C)C(=CC(C)(C)C)C1CC1

bond,radicals formed,enthalpy of homolysis (kJ/mol)
C-N,[CH3] + C[N]C(=CC(C)(C)C)C1CC1,268.0
C-N,C[N]C + CC(C)(C)C=[C]C1CC1,354.6
C-C,[CH]=C(C1CC1)N(C)C + C[C](C)C,394.6
C-C,C[C](C)C=C(C1CC1)N(C)C + [CH3],297.1
C-C,CN(C)[C]=CC(C)(C)C + [CH]1CC1,417.7
C-H,[CH2]N(C)C(=CC(C)(C)C)C1CC1 + [H],383.6
C-H,CN(C)C(=[C]C(C)(C)C)C1CC1 + [H],443.3
C-H,[CH2]C(C)(C)C=C(C1CC1)N(C)C + [H],422.3
C-H,CN(C)C(=CC(C)(C)C)[C]1CC1 + [H],400.8
C-H,CN(C)C(=CC(C)(C)C)C1[CH]C1 + [H],453.6

### CC(=O)CNC(=O)C(N)S(C)(=O)=O

bond,radicals formed,enthalpy of homolysis (kJ/mol)
C-C,[CH3] + CS(=O)(=O)C(N)C(=O)NC[C]=O,356.4
C-C,C[C]=O + [CH2]NC(=O)C(N)S(C)(=O)=O,325.6
C-N,[CH2]C(C)=O + CS(=O)(=O)C(N)C([NH])=O,395.3
C-N,CC(=O)C[NH] + CS(=O)(=O)C(N)[C]=O,432.3
C-C,CC(=O)CN[C]=O + CS(=O)(=O)[CH]N,333.2
C-N,CC(=O)CNC(=O)[CH]S(C)(=O)=O + [NH2],364.8
C-S,CC(=O)CNC(=O)[CH]N + C[S](=O)=O,232.8
C-S,CC(=O)CNC(=O)C(N)[S](=O)=O + [CH3],297.1
C-H,[CH2]C(=O)CNC(=O)C(N)S(C)(=O)=O + [H],406.2
C-H,CC(=O)[CH]NC(=O)C(N)S(C)(=O)=O + [H],346.8
N-H,CC(=O)C[N]C(=O)C(N)S(C)(=O)=O + [H],466.9
C-H,CC(=O)CNC(=O)[C](N)S(C)(=O)=O + [H],342.0
N-H,CC(=O)CNC(=O)C([NH])S(C)(=O)=O + [H],429.8
C-H,[CH2]S(=O)(=O)C(N)C(=O)NCC(C)=O + [H],435.3

### [O-][O+]=Cc1ccco1

bond,radicals formed,enthalpy of homolysis (kJ/mol)
C-H,[O-][O+]=Cc1[c]cco1 + [H],486.0
C-H,[O-][O+]=Cc1c[c]co1 + [H],504.3
C-H,[O-][O+]=Cc1cc[c]o1 + [H],500.9

### CN(CC(C)(C)C)[N+](=O)[O-]

bond,radicals formed,enthalpy of homolysis (kJ/mol)
C-N,[CH3] + CC(C)(C)C[N][N+](=O)[O-],348.0
C-N,C[N][N+](=O)[O-] + [CH2]C(C)(C)C,359.6
C-C,[CH2]N(C)[N+](=O)[O-] + C[C](C)C,334.3
C-C,C[C](C)CN(C)[N+](=O)[O-] + [CH3],364.6
C-H,[CH2]N(CC(C)(C)C)[N+](=O)[O-] + [H],389.2
C-H,CN([CH]C(C)(C)C)[N+](=O)[O-] + [H],406.3
N-N,C[N]CC(C)(C)C + O=[N+][O-],194.6

### OC1C=CC(c2ccncc2)C=C1

bond,radicals formed,enthalpy of homolysis (kJ/mol)
C-O,[OH] + [CH]1C=CC(c2ccncc2)C=C1,298.4
C-C,OC1C=C[CH]C=C1 + [c]1ccncc1,326.8
O-H,[O]C1C=CC(c2ccncc2)C=C1 + [H],446.7
C-H,O[C]1C=CC(c2ccncc2)C=C1 + [H],303.9
C-H,OC1[C]=CC(c2ccncc2)C=C1 + [H],465.0
C-H,OC1C=[C]C(c2ccncc2)C=C1 + [H],461.6
C-H,OC1C=C[C](c2ccncc2)C=C1 + [H],295.9
C-H,OC1C=CC(c2[c]cncc2)C=C1 + [H],473.5
C-H,OC1C=CC(c2c[c]ncc2)C=C1 + [H],448.3

### C=CC(SC#N)C(=C)C

bond,radicals formed,enthalpy of homolysis (kJ/mol)
C-C,[CH]=C + C=C(C)[CH]SC#N,355.7
C-S,C=C[CH]C(=C)C + N#C[S],198.8
C-S,C=CC([S])C(=C)C + [C]#N,427.2
C-C,C=C[CH]SC#N + C=[C]C,345.5
C-C,C=[C]C(C=C)SC#N + [CH3],414.5
C-H,[CH]=CC(SC#N)C(=C)C + [H],463.7
C-H,C=[C]C(SC#N)C(=C)C + [H],448.5
C-H,C=C[C](SC#N)C(=C)C + [H],330.7
C-H,[CH]=C(C)C(C=C)SC#N + [H],470.0
C-H,[CH2]C(=C)C(C=C)SC#N + [H],370.4

### C=CC=C(C(=O)CC#N)C1CC1

bond,radicals formed,enthalpy of homolysis (kJ/mol)
C-C,[CH]=C + [CH]=C(C(=O)CC#N)C1CC1,483.2
C-C,C=CC=[C]C1CC1 + N#CC[C]=O,395.7
C-C,C=CC=C([C]=O)C1CC1 + [CH2]C#N,305.5
C-C,[CH2]C(=O)C(=CC=C)C1CC1 + [C]#N,470.5
C-C,C=CC=[C]C(=O)CC#N + [CH]1CC1,456.5
C-H,[CH]=CC=C(C(=O)CC#N)C1CC1 + [H],468.8
C-H,C=[C]C=C(C(=O)CC#N)C1CC1 + [H],398.2
C-H,C=C[C]=C(C(=O)CC#N)C1CC1 + [H],413.6
C-H,C=CC=C(C(=O)[CH]C#N)C1CC1 + [H],375.2
C-H,C=CC=C([C]1CC1)C(=O)CC#N + [H],372.8
C-H,C=CC=C(C(=O)CC#N)C1[CH]C1 + [H],457.7

### NC=CCCO

bond,radicals formed,enthalpy of homolysis (kJ/mol)
C-N,[NH2] + [CH]=CCCO,431.8
C-C,[CH]=CN + [CH2]CO,436.0
C-C,[CH2]C=CN + [CH2]O,297.9
C-O,[CH2]CC=CN + [OH],406.7
N-H,[NH]C=CCCO + [H],361.9
C-H,N[C]=CCCO + [H],449.0
C-H,NC=[C]CCO + [H],463.9
C-H,NC=C[CH]CO + [H],356.2
C-H,NC=CC[CH]O + [H],400.4
O-H,NC=CCC[O] + [H],438.1